**Conformers, calculated (isolated molecules, atoms numbered as in the SMILES, hydrogens last, machine-learned potential, ±0.004 eV)**

CP(C)/C=C/C=C/C=C\OC(F)(F)F

conformer	shape	ΔE (eV)
1	C1-P2-C4-C5 -130°; C4-C5-C6-C7 -180°; C6-C7-C8-C9 -180°; C8-C9-O10-C11 172°; C9-O10-C11-F12 180°	0.000
2	C1-P2-C4-C5 -50°; C4-C5-C6-C7 179°; C6-C7-C8-C9 180°; C8-C9-O10-C11 -168°; C9-O10-C11-F12 -60°	0.121
3	C1-P2-C4-C5 -127°; C4-C5-C6-C7 -26°; C6-C7-C8-C9 178°; C8-C9-O10-C11 176°; C9-O10-C11-F12 180°	0.129
4	C1-P2-C4-C5 132°; C4-C5-C6-C7 -27°; C6-C7-C8-C9 178°; C8-C9-O10-C11 -173°; C9-O10-C11-F12 -61°	0.129
5	C1-P2-C4-C5 134°; C4-C5-C6-C7 -7°; C6-C7-C8-C9 -179°; C8-C9-O10-C11 -177°; C9-O10-C11-F12 -180°	0.135

C/N=N/Cc1ccc(C(F)(F)F)cc1

conformer	shape	ΔE (eV)
1	N2-N3-C4-C5 -113°; N3-C4-C5-C6 87°; C7-C8-C9-F10 -135°	0.000
2	N2-N3-C4-C5 -110°; N3-C4-C5-C6 -90°; C7-C8-C9-F10 -138°	0.000
3	N2-N3-C4-C5 121°; N3-C4-C5-C6 61°; C7-C8-C9-F10 -173°	0.001
4	N2-N3-C4-C5 -115°; N3-C4-C5-C6 -67°; C7-C8-C9-F10 -128°	0.003